**Calculated enthalpies of homolysis (gas phase, 298.15 K, ±2 kJ/mol)**

COP(C)(=O)OC

bond	radicals formed	enthalpy of homolysis (kJ/mol)
O-P	methoxy radical, C[O] + CO[P](C)=O	459.1
C-H	[CH2]P(=O)(OC)OC + hydrogen atom, [H]	433.1
C-H	[CH2]OP(C)(=O)OC + hydrogen atom, [H]	411.9
C-P	CO[P](=O)OC + methyl radical, [CH3]	391.3
C-O	methyl radical, [CH3] + COP(C)([O])=O	374.2

COP(C)(=O)OCC=O

bond	radicals formed	enthalpy of homolysis (kJ/mol)
O-P	CO[P](C)=O + [O]CC=O	466.0
O-P	methoxy radical, C[O] + C[P](=O)OCC=O	464.7
C-H	[CH2]P(=O)(OC)OCC=O + hydrogen atom, [H]	433.8
C-H	[CH2]OP(C)(=O)OCC=O + hydrogen atom, [H]	419.7
C-P	CO[P](=O)OCC=O + methyl radical, [CH3]	401.2
C-O	methyl radical, [CH3] + CP([O])(=O)OCC=O	385.0
C-H	COP(C)(=O)OC[C]=O + hydrogen atom, [H]	376.1
C-H	COP(C)(=O)O[CH]C=O + hydrogen atom, [H]	372.6
C-O	COP(C)([O])=O + [CH2]C=O	350.3
C-C	[CH2]OP(C)(=O)OC + formyl radical, [CH]=O	342.5

COP(C)(=O)OCCF

bond	radicals formed	enthalpy of homolysis (kJ/mol)
C-F	[CH2]COP(C)(=O)OC + fluorine atom, [F]	474.1
O-P	CO[P](C)=O + [O]CCF	466.5
O-P	methoxy radical, C[O] + C[P](=O)OCCF	464.5
C-H	[CH2]P(=O)(OC)OCCF + hydrogen atom, [H]	434.0
C-H	COP(C)(=O)OC[CH]F + hydrogen atom, [H]	417.7
C-H	[CH2]OP(C)(=O)OCCF + hydrogen atom, [H]	416.8
C-H	COP(C)(=O)O[CH]CF + hydrogen atom, [H]	415.4
C-P	CO[P](=O)OCCF + methyl radical, [CH3]	396.3
C-O	COP(C)([O])=O + [CH2]CF	386.7
C-O	methyl radical, [CH3] + CP([O])(=O)OCCF	383.7
C-C	[CH2]OP(C)(=O)OC + [CH2]F	382.0